Calculated reaction energies (gas phase, 298.15 K, ±0.03 eV)

reaction	type	heat of reaction (eV)	ΔG (eV)
COc1ccc(C(F)(F)F)nn1 + C -> COc1ccc(C)nn1 + FC(F)F	exchange of groups with methane	0.041	-0.053
COc1ccc(C(F)(F)F)nn1 + O[N+](=O)[O-] -> COc1nnc(C(F)(F)F)cc1[N+](=O)[O-] + O	nitration of the aromatic ring with nitric acid	-0.856	-0.800
NCOC(=O)C(N)C=O + O -> NC(C=O)C(=O)O + NCO	hydrolysis of the C(=O)-O bond	0.106	0.079
NCOC(=O)C(N)C=O + ClCl -> NC(Cl)OC(=O)C(N)C=O + Cl	chlorination of a saturated carbon	-1.256	-1.216
c1ccc(CNc2nn[nH]n2)cc1 + ClCl -> Clc1ccc(CNc2nn[nH]n2)cc1 + Cl	chlorination of the aromatic ring	-1.275	-1.248
c1ccc(CNc2nn[nH]n2)cc1 + C -> CNc1nn[nH]n1 + Cc1ccccc1	exchange of groups with methane	0.156	0.011
CCCOC(=O)CCC + ClCl -> CCCC(=O)OCCCCl + Cl	chlorination of a saturated carbon	-1.247	-1.204
CCCOC(=O)CCC + C -> CCC + CCCC(=O)OC	exchange of groups with methane	0.239	0.166
CSC1CCC1C(C)(C)C + [H][H] -> CSCCCCC(C)(C)C	opening of the four-membered ring with hydrogen	-1.299	-0.997
CSC1CCC1C(C)(C)C + C -> CC(C)C + CSC1CCC1C	exchange of groups with methane	0.208	0.111
COC(=O)COC(F)(F)F + ClCl -> O=C(COC(F)(F)F)OCCl + Cl	chlorination of a saturated carbon	-1.179	-1.138
COC(=O)COC(F)(F)F + C -> COC(C)=O + COC(F)(F)F	exchange of groups with methane	-0.045	-0.176